**Computed conformers (isolated molecules, atoms numbered as in the SMILES, hydrogens last, from a machine-learned potential, ±0.4 kJ/mol)**

C[C@@]12CCCC[C@H]1CC[C@@H](NC(=O)[C@@H]1CCOC1)C2:

{"conformer": "1", "shape": "C9-C10-N11-C12 -82°; C10-N11-C12-O13 -3°; N11-C12-C14-C15 73°; hydrogen bond N11-H···O17 2.06 Å", "relative_energy_kj_per_mol": 0.0}
{"conformer": "2", "shape": "C9-C10-N11-C12 -158°; C10-N11-C12-O13 4°; N11-C12-C14-C15 73°; hydrogen bond N11-H···O17 2.14 Å", "relative_energy_kj_per_mol": 1.0}
{"conformer": "3", "shape": "C9-C10-N11-C12 -159°; C10-N11-C12-O13 4°; N11-C12-C14-C15 -149°", "relative_energy_kj_per_mol": 4.8}
{"conformer": "4", "shape": "C9-C10-N11-C12 -160°; C10-N11-C12-O13 -1°; N11-C12-C14-C15 77°; hydrogen bond N11-H···O17 2.10 Å", "relative_energy_kj_per_mol": 6.2}
{"conformer": "5", "shape": "C9-C10-N11-C12 61°; C10-N11-C12-O13 0°; N11-C12-C14-C15 71°; hydrogen bond N11-H···O17 2.09 Å", "relative_energy_kj_per_mol": 6.7}

C[C@@]12CCCC[C@H]1CC[C@@H](NC(=O)[C@H]1CCOC1)C2:

{"conformer": "1", "shape": "C9-C10-N11-C12 -162°; C10-N11-C12-O13 -3°; N11-C12-C14-C15 39°; C1 on C2 axial; C19 on C2 equatorial; C8 on C7 equatorial; C1 on C2 axial; C3 on C2 equatorial; C6 on C7 equatorial; N11 on C10 axial", "relative_energy_kj_per_mol": 0.0}
{"conformer": "2", "shape": "C9-C10-N11-C12 -80°; C10-N11-C12-O13 -1°; N11-C12-C14-C15 -73°; hydrogen bond N11-H···O17 2.12 Å", "relative_energy_kj_per_mol": 4.7}
{"conformer": "3", "shape": "C9-C10-N11-C12 -81°; C10-N11-C12-O13 -5°; N11-C12-C14-C15 -81°; hydrogen bond N11-H···O17 2.07 Å", "relative_energy_kj_per_mol": 5.2}
{"conformer": "4", "shape": "C9-C10-N11-C12 -148°; C10-N11-C12-O13 6°; N11-C12-C14-C15 -65°; hydrogen bond N11-H···O17 2.13 Å", "relative_energy_kj_per_mol": 6.1}
{"conformer": "5", "shape": "C9-C10-N11-C12 -83°; C10-N11-C12-O13 -2°; N11-C12-C14-C15 129°", "relative_energy_kj_per_mol": 8.5}

C=CNc1occc1CCCc1cncc2c1CCCC2:

{"conformer": "1", "shape": "C1-C2-N3-C4 155°; C2-N3-C4-O5 -4°; C7-C8-C9-C10 -56°; C8-C9-C10-C11 -62°; C9-C10-C11-C12 -56°", "relative_energy_kj_per_mol": 0.0}
{"conformer": "2", "shape": "C1-C2-N3-C4 155°; C2-N3-C4-O5 -44°; C7-C8-C9-C10 50°; C8-C9-C10-C11 74°; C9-C10-C11-C12 -65°", "relative_energy_kj_per_mol": 4.1}
{"conformer": "3", "shape": "C1-C2-N3-C4 -153°; C2-N3-C4-O5 -4°; C7-C8-C9-C10 57°; C8-C9-C10-C11 62°; C9-C10-C11-C12 58°", "relative_energy_kj_per_mol": 9.6}
{"conformer": "4", "shape": "C1-C2-N3-C4 -169°; C2-N3-C4-O5 -27°; C7-C8-C9-C10 -78°; C8-C9-C10-C11 -65°; C9-C10-C11-C12 177°", "relative_energy_kj_per_mol": 10.8}
{"conformer": "5", "shape": "C1-C2-N3-C4 167°; C2-N3-C4-O5 15°; C7-C8-C9-C10 113°; C8-C9-C10-C11 -64°; C9-C10-C11-C12 -67°", "relative_energy_kj_per_mol": 11.7}

C/N=C(/C)CCCO:

{"conformer": "1", "shape": "N2-C3-C5-C6 -115°; C3-C5-C6-C7 61°; C5-C6-C7-O8 63°; C6-C7-O8-H21 -180°", "relative_energy_kj_per_mol": 0.0}
{"conformer": "2", "shape": "N2-C3-C5-C6 72°; C3-C5-C6-C7 57°; C5-C6-C7-O8 60°; C6-C7-O8-H21 177°", "relative_energy_kj_per_mol": 0.2}
{"conformer": "3", "shape": "N2-C3-C5-C6 110°; C3-C5-C6-C7 -60°; C5-C6-C7-O8 73°; C6-C7-O8-H21 -69°", "relative_energy_kj_per_mol": 1.3}
{"conformer": "4", "shape": "N2-C3-C5-C6 92°; C3-C5-C6-C7 -178°; C5-C6-C7-O8 64°; C6-C7-O8-H21 -180°", "relative_energy_kj_per_mol": 1.4}
{"conformer": "5", "shape": "N2-C3-C5-C6 93°; C3-C5-C6-C7 178°; C5-C6-C7-O8 -62°; C6-C7-O8-H21 180°", "relative_energy_kj_per_mol": 1.7}

C#CCC/N=C(\COC(C)=O)OC:

{"conformer": "1", "shape": "C2-C3-C4-N5 -67°; C3-C4-N5-C6 100°; N5-C6-C7-O8 125°; C6-C7-O8-C9 -76°; C7-O8-C9-C10 178°", "relative_energy_kj_per_mol": 0.0}
{"conformer": "2", "shape": "C2-C3-C4-N5 -177°; C3-C4-N5-C6 104°; N5-C6-C7-O8 -58°; C6-C7-O8-C9 152°; C7-O8-C9-C10 -175°", "relative_energy_kj_per_mol": 0.4}
{"conformer": "3", "shape": "C2-C3-C4-N5 180°; C3-C4-N5-C6 175°; N5-C6-C7-O8 165°; C6-C7-O8-C9 -69°; C7-O8-C9-C10 177°", "relative_energy_kj_per_mol": 3.1}
{"conformer": "4", "shape": "C2-C3-C4-N5 -67°; C3-C4-N5-C6 114°; N5-C6-C7-O8 51°; C6-C7-O8-C9 68°; C7-O8-C9-C10 -179°", "relative_energy_kj_per_mol": 4.3}
{"conformer": "5", "shape": "C2-C3-C4-N5 -179°; C3-C4-N5-C6 -151°; N5-C6-C7-O8 -60°; C6-C7-O8-C9 169°; C7-O8-C9-C10 -179°", "relative_energy_kj_per_mol": 4.6}

CS[C@@H](C=O)O[C@@H]1CCCS[C@@H](S(C)(=O)=O)C1:

{"conformer": "1", "shape": "C1-S2-C3-C4 -65°; S2-C3-C4-O5 121°; S2-C3-O6-C7 100°; C3-O6-C7-C8 -167°; S11-C12-S13-C14 -66°", "relative_energy_kj_per_mol": 0.0}
{"conformer": "2", "shape": "C1-S2-C3-C4 -65°; S2-C3-C4-O5 106°; S2-C3-O6-C7 63°; C3-O6-C7-C8 -169°; S11-C12-S13-C14 69°", "relative_energy_kj_per_mol": 2.9}
{"conformer": "3", "shape": "C1-S2-C3-C4 -65°; S2-C3-C4-O5 120°; S2-C3-O6-C7 97°; C3-O6-C7-C8 -168°; S11-C12-S13-C14 -74°", "relative_energy_kj_per_mol": 5.1}
{"conformer": "4", "shape": "C1-S2-C3-C4 72°; S2-C3-C4-O5 -93°; S2-C3-O6-C7 101°; C3-O6-C7-C8 -69°; S11-C12-S13-C14 -54°", "relative_energy_kj_per_mol": 13.2}
{"conformer": "5", "shape": "C1-S2-C3-C4 170°; S2-C3-C4-O5 -7°; S2-C3-O6-C7 -61°; C3-O6-C7-C8 -127°; S11-C12-S13-C14 -53°", "relative_energy_kj_per_mol": 13.3}